Conformers of CN(/C=C/C(N)=O)CBr (calculated, gas phase, atoms numbered as in the SMILES, hydrogens last, from a machine-learned potential, ±0.004 eV)

| conformer | shape | energy above the lowest (eV) |
| --- | --- | --- |
| 1 | C1-N2-C3-C4 -7°; C3-C4-C5-N6 -177°; C4-C5-N6-H15 16°; C1-N2-C8-Br9 -70° | 0.000 |
| 2 | C1-N2-C3-C4 -153°; C3-C4-C5-N6 -177°; C4-C5-N6-H15 171°; C1-N2-C8-Br9 76° | 0.009 |
| 3 | C1-N2-C3-C4 10°; C3-C4-C5-N6 24°; C4-C5-N6-H15 172°; C1-N2-C8-Br9 72° | 0.089 |
| 4 | C1-N2-C3-C4 -151°; C3-C4-C5-N6 20°; C4-C5-N6-H15 32°; C1-N2-C8-Br9 74° | 0.142 |